A distorted molecule, computed positions (Å) and forces (eV/Å, ±0.009). Atoms in the order of the SMILES, hydrogens last

N/C=C/[C@@H]1C[C@@H]1c1cccs1

Energy above the relaxed shape: 5.731 eV

atom,x (Å),y (Å),z (Å),Fx (eV/Å),Fy (eV/Å),Fz (eV/Å)
N1,-0.339,1.914,-2.618,-1.763,7.225,-0.177
C2,-0.956,1.118,-1.918,-5.494,-10.579,8.726
C3,-0.737,-0.272,-1.521,6.303,6.921,-8.297
C4,-1.373,-1.075,-0.690,-4.554,-5.508,4.935
C5,-2.053,-0.655,0.644,8.909,2.408,-2.586
C6,-0.843,-1.502,0.674,4.848,1.516,-0.224
C7,0.671,-0.883,0.991,-7.593,3.126,4.119
C8,0.754,0.219,1.929,6.060,-3.278,-2.740
C9,2.251,0.500,2.140,-3.662,-0.041,-3.145
C10,3.023,-0.185,1.178,-4.344,-0.469,2.821
S11,2.059,-1.552,0.662,4.213,-1.206,-2.403
H12,0.335,1.680,-3.158,5.538,-1.668,-4.191
H13,-0.439,2.846,-2.275,0.518,0.557,-0.760
H14,-1.776,1.418,-1.234,0.317,0.969,-0.912
H15,0.231,-0.637,-2.157,-2.115,0.117,1.631
H16,-1.964,-1.976,-0.957,0.383,0.663,-1.098
H17,-2.829,-1.117,0.733,-8.887,-4.567,1.589
H18,-1.978,0.345,0.782,0.067,2.665,1.066
H19,-0.797,-2.536,0.944,-0.724,-0.390,0.037
H20,-0.018,0.778,2.261,-2.296,1.521,1.136
H21,2.509,1.433,2.569,0.676,0.472,0.717
H22,4.013,-0.220,1.321,3.599,-0.457,-0.243